# Isomers, computed (gas phase, 298.15 K)

## C7H10O3 (±0.009 eV)

isomer: relative enthalpy (eV)
O=C(O)C/C=C(/O)C1CC1: 0.241
O=C(O)C/C=C(\O)C1CC1: 0.000

## C12H12N2OS (±0.011 eV)

C(=N/[C@@H]1CCCO1)/c1cccc2csnc12: 0.248
C(=N\[C@@H]1CCCO1)/c1cccc2csnc12: 0.000

## C11H13N (±0.01 eV)

C=C(/C=C\c1ccncc1)CC: 0.229
C=C(/C=C/c1ccncc1)CC: 0.000

## C23H38S (±0.04 eV)

C1CC[C@@H]2[C@@H](C1)CCCC[C@@H]2SC[C@]12CC[C@H]3CCC[C@H]3[C@H]1CC2: 0.312
CC(C)[C@@H](Sc1ccccc1)[C@@H]([C@@H](C)[C@@H]1CC[C@H](C)C1)C(C)(C)C: 0.000

## C7H8N2O (±0.009 eV)

N#CC/C=C\C=N/[C@@H]1CO1: 0.310
N#CC/C=C/C=N\[C@@H]1CO1: 0.189
N#CC/C=C\C=N\[C@@H]1CO1: 0.101
N#CC/C=C/C=N/[C@@H]1CO1: 0.000

## C6H8O4 (±0.009 eV)

O=C(O)C/C=C/C(=O)CO: 0.003
O=C(O)C/C=C\C(=O)CO: 0.000